Electron affinities of radicals (computed, isolated molecules, 298.15 K, ±0.02 eV)

| radical | anion | electron affinity (eV) |
| --- | --- | --- |
| [O]CC1C=C(C(=O)O)C1 | O=C(O)C1=CC(C[O-])C1 | 2.229 |
| NC(=O)c1cscc1[S] | NC(=O)c1cscc1[S-] | 2.853 |
| [O]C(=O)C1=CC(CO)C1 | O=C([O-])C1=CC(CO)C1 | 3.674 |